Reaction enthalpies from bond strengths, calculated (gas phase, 298.15 K, bond dissociation enthalpies in kJ/mol, ±2 kJ/mol)

CC(=O)CN=CCBr + C → CC=NCC(C)=O + CBr
Broken: C-C in CC(=O)CN=CCBr 375.8, C-H in C 438.0
Formed: C-C in CC=NCC(C)=O 384.8, C-H in CBr 420.9
ΔH = 813.8 - 805.7 = 8.1 kJ/mol